## Conformers, computed (isolated molecules, atoms numbered as in the SMILES, hydrogens last, ±0.004 eV)

### FC(F)(F)OC/N=C/c1ccccc1

conformer	shape	energy above the lowest (eV)
1	F1-C2-O5-C6 -66°; C2-O5-C6-N7 -104°; O5-C6-N7-C8 2°; N7-C8-C9-C10 1°	0.000
2	F1-C2-O5-C6 55°; C2-O5-C6-N7 164°; O5-C6-N7-C8 -3°; N7-C8-C9-C10 178°	0.018
3	F1-C2-O5-C6 -175°; C2-O5-C6-N7 93°; O5-C6-N7-C8 -132°; N7-C8-C9-C10 -179°	0.098
4	F1-C2-O5-C6 62°; C2-O5-C6-N7 -84°; O5-C6-N7-C8 132°; N7-C8-C9-C10 179°	0.099
5	F1-C2-O5-C6 -61°; C2-O5-C6-N7 180°; O5-C6-N7-C8 -180°; N7-C8-C9-C10 0°	0.158

### FC(F)(F)OC/N=C\c1ccccc1

conformer	shape	energy above the lowest (eV)
1	F1-C2-O5-C6 175°; C2-O5-C6-N7 -92°; O5-C6-N7-C8 156°; N7-C8-C9-C10 -146°	0.000
2	F1-C2-O5-C6 -57°; C2-O5-C6-N7 -173°; O5-C6-N7-C8 158°; N7-C8-C9-C10 32°	0.007
3	F1-C2-O5-C6 56°; C2-O5-C6-N7 -93°; O5-C6-N7-C8 -156°; N7-C8-C9-C10 153°	0.009
4	F1-C2-O5-C6 -65°; C2-O5-C6-N7 -95°; O5-C6-N7-C8 -90°; N7-C8-C9-C10 38°	0.046

### C[C@H]1CCCC[C@H]1CNc1nnoc1Cl

conformer	shape	energy above the lowest (eV)
1	C6-C7-C8-N9 -65°; C7-C8-N9-C10 -61°; C8-N9-C10-N11 -36°; C1 on C2 axial; C8 on C7 equatorial	0.000
2	C6-C7-C8-N9 180°; C7-C8-N9-C10 -177°; C8-N9-C10-N11 28°; C1 on C2 axial; C8 on C7 equatorial	0.016
3	C6-C7-C8-N9 -171°; C7-C8-N9-C10 -91°; C8-N9-C10-N11 -48°; C1 on C2 axial; C8 on C7 equatorial	0.019
4	C6-C7-C8-N9 -67°; C7-C8-N9-C10 177°; C8-N9-C10-N11 -22°; C1 on C2 axial; C8 on C7 equatorial	0.030
5	C6-C7-C8-N9 -59°; C7-C8-N9-C10 -111°; C8-N9-C10-N11 -146°; C1 on C2 equatorial; C8 on C7 axial	0.083

### NCCS(=O)(=O)NCC1CC1

conformer	shape	energy above the lowest (eV)
1	H12-N1-C2-C3 65°; N1-C2-C3-S4 -78°; C2-C3-S4-O5 174°; C3-S4-N7-C8 -94°; S4-N7-C8-C9 -179°; hydrogen bond N1-H···O6 2.24 Å	0.000
2	H12-N1-C2-C3 172°; N1-C2-C3-S4 -177°; C2-C3-S4-O5 180°; C3-S4-N7-C8 97°; S4-N7-C8-C9 -81°	0.033
3	H12-N1-C2-C3 65°; N1-C2-C3-S4 -78°; C2-C3-S4-O5 175°; C3-S4-N7-C8 -93°; S4-N7-C8-C9 174°; hydrogen bond N1-H···O6 2.24 Å	0.043
4	H12-N1-C2-C3 -60°; N1-C2-C3-S4 180°; C2-C3-S4-O5 -180°; C3-S4-N7-C8 98°; S4-N7-C8-C9 82°	0.049
5	H12-N1-C2-C3 172°; N1-C2-C3-S4 -177°; C2-C3-S4-O5 -178°; C3-S4-N7-C8 94°; S4-N7-C8-C9 -179°	0.051

### CCO[C@]1(C(N)=O)O[C@H](B(O)O)c2onnc2[C@H]1N(C)C(C)=O

conformer	shape	energy above the lowest (eV)
1	C1-C2-O3-C4 172°; C2-O3-C4-C5 36°; O3-C4-C5-N6 -119°; C4-C5-N6-H29 7°; O8-C9-B10-O11 -149°	0.000
2	C1-C2-O3-C4 79°; C2-O3-C4-C5 39°; O3-C4-C5-N6 -123°; C4-C5-N6-H29 -177°; O8-C9-B10-O11 -143°	0.115
3	C1-C2-O3-C4 161°; C2-O3-C4-C5 -81°; O3-C4-C5-N6 -114°; C4-C5-N6-H29 171°; O8-C9-B10-O11 -134°	0.167
4	C1-C2-O3-C4 -161°; C2-O3-C4-C5 175°; O3-C4-C5-N6 5°; C4-C5-N6-H29 -5°; O8-C9-B10-O11 -27°	0.179
5	C1-C2-O3-C4 169°; C2-O3-C4-C5 -79°; O3-C4-C5-N6 -103°; C4-C5-N6-H29 -1°; O8-C9-B10-O11 -137°	0.253

### CCO[C@]1(C(N)=O)O[C@H](B(O)O)c2onnc2[C@@H]1N(C)C(C)=O

conformer	shape	energy above the lowest (eV)
1	C1-C2-O3-C4 -178°; C2-O3-C4-C5 55°; O3-C4-C5-N6 57°; C4-C5-N6-H29 2°; O8-C9-B10-O11 -165°; hydrogen bond N6-H···O23 2.07 Å; hydrogen bond O12-H···O8 2.18 Å	0.000
2	C1-C2-O3-C4 -168°; C2-O3-C4-C5 72°; O3-C4-C5-N6 34°; C4-C5-N6-H29 -178°; O8-C9-B10-O11 134°; hydrogen bond O12-H···O23 1.79 Å	0.129
3	C1-C2-O3-C4 -170°; C2-O3-C4-C5 66°; O3-C4-C5-N6 42°; C4-C5-N6-H29 -17°; O8-C9-B10-O11 -173°; hydrogen bond O12-H···O8 2.16 Å	0.210